**Enthalpies of isomers (calculated, isolated molecules, 298.15 K)**

C11H12N2O (±0.03 eV):

isomer: enthalpy above the lowest of these (eV)
COc1ccc(CC(=N)CC#N)cc1: 1.317
Cc1ccc(-c2cc(CO)[nH]n2)cc1: 0.778
CC(C)c1ccc2nc(C=O)[nH]c2c1: 0.000

C9H16O3S (±0.01 eV):

CS(=O)(=O)O[C@@H]1CCC[C@H]1C1CC1: 0.012
CS(=O)(=O)O[C@@H]1CCC[C@@H]1C1CC1: 0.000

C5H9NO4S (±0.02 eV):

CC(=O)C/C(=N\O)S(C)(=O)=O: 2.089
CC(=O)O/C(C[S@@](C)=O)=N\O: 2.060
CC(=O)N[C@@H]1O[C@@H]1S(C)(=O)=O: 1.094
COC(=O)CC(=N)S(C)(=O)=O: 0.665
CC(=O)OCC(=N)S(C)(=O)=O: 0.600
CS(=O)(=O)CC(=N)CC(=O)O: 0.000

C9H10BrN3O2S (±0.011 eV):

CS[C@@H]1CNc2nc(Br)nc(O)c2[C@@H]1C=O: 0.094
CS[C@@H]1CNc2nc(Br)nc(O)c2[C@H]1C=O: 0.000